**Enthalpies of isomers, calculated (isolated molecules, 298.15 K)**

C7H12FNO (±0.5 kcal/mol):

isomer	enthalpy above the lowest of these (kcal/mol)
CO/C(CC1CC1)=N/CF	57.7
CN(CC1CC1)C(=O)CF	46.2
CC(C)(C)CC(=O)/N=C/F	24.6
CC(=O)[C@H]1CCC[C@H](F)N1	15.9
NC(=O)[C@H]1CCCC[C@@H]1F	0.0

C11H13F3NOP (±0.3 kcal/mol):

isomer	enthalpy above the lowest of these (kcal/mol)
CP(C)C/C(=N/O)c1ccc(C(F)(F)F)cc1	2.9
CP(C)C/C(=N\O)c1ccc(C(F)(F)F)cc1	0.0

C9H8BrNO3 (±0.6 kcal/mol):

isomer	enthalpy above the lowest of these (kcal/mol)
O=C[C@H](CBr)c1ccc([N+](=O)[O-])cc1	92.9
NC(=O)COC(=O)c1cccc(Br)c1	8.2
NC(=O)c1cccc(C(=O)OCBr)c1	6.5
O=C(N[C@H](Br)C(=O)O)c1ccccc1	3.8
O=C(O)CNC(=O)c1cccc(Br)c1	2.9
O=C(CBr)Nc1cccc(C(=O)O)c1	0.0

C7H12NO4P (±0.2 kcal/mol):

isomer	enthalpy above the lowest of these (kcal/mol)
COC(=O)CC(=O)O/N=C\P(C)C	1.0
COC(=O)CC(=O)O/N=C/P(C)C	0.0

C16H16N4O (±0.9 kcal/mol):

isomer	enthalpy above the lowest of these (kcal/mol)
CC(C)c1cccc(OCc2cnnc3nnccc23)c1	69.7
c1ccc(Cc2ccnnc2CCCc2ncno2)cc1	51.6
NCc1cccc(C#Cn2cnc3c2CCC3)c1C(N)=O	48.0
c1ccc(CCCc2ncnnc2Cc2cnco2)cc1	40.9
CN(C)c1cc(NC(=O)n2cccn2)cc2ccccc12	9.2
CC(C)c1cnn(C(=O)Nc2cccc3cnccc23)c1	0.0

C16H19N3O3S2 (±0.3 kcal/mol):

isomer	enthalpy above the lowest of these (kcal/mol)
C[C@H](c1ccc(NO)cc1)[C@@H](S)Cc1cnncc1C(=O)OCS	0.3
C[C@H](c1ccc(NO)cc1)[C@H](S)Cc1cnncc1C(=O)OCS	0.0